Computed isomers of C6H10F2O (isolated molecules, 298.15 K, ±0.8 kJ/mol):

isomer	relative enthalpy (kJ/mol)
CCCO/C=C/C(F)F	0.0
CCCO/C=C\C(F)F	9.7